**Computed conformers (isolated molecules, atoms numbered as in the SMILES, hydrogens last, ±0.4 kJ/mol)**

CC[C@@]1(C#N)CSC[C@H]2CCC[C@@H]2C1:

{"conformer": "1", "shape": "C1-C2-C3-C4 -63°", "energy_above_the_lowest_kj_per_mol": 0.0}
{"conformer": "2", "shape": "C1-C2-C3-C4 172°", "energy_above_the_lowest_kj_per_mol": 2.4}
{"conformer": "3", "shape": "C1-C2-C3-C4 172°", "energy_above_the_lowest_kj_per_mol": 2.5}
{"conformer": "4", "shape": "C1-C2-C3-C4 62°", "energy_above_the_lowest_kj_per_mol": 7.1}
{"conformer": "5", "shape": "C1-C2-C3-C4 -51°", "energy_above_the_lowest_kj_per_mol": 8.2}

CC[C@@]1(C#N)CSC[C@H]2CCC[C@H]2C1:

{"conformer": "1", "shape": "C1-C2-C3-C4 -56°", "energy_above_the_lowest_kj_per_mol": 0.0}
{"conformer": "2", "shape": "C1-C2-C3-C4 63°", "energy_above_the_lowest_kj_per_mol": 0.5}
{"conformer": "3", "shape": "C1-C2-C3-C4 -61°", "energy_above_the_lowest_kj_per_mol": 4.4}
{"conformer": "4", "shape": "C1-C2-C3-C4 -55°", "energy_above_the_lowest_kj_per_mol": 7.5}
{"conformer": "5", "shape": "C1-C2-C3-C4 63°", "energy_above_the_lowest_kj_per_mol": 7.8}

CC[C@@]1(/C(=N/O)S(=O)(=O)CC(F)F)CNC[C@@H](N)[C@@H]2N[C@@H]21:

{"conformer": "1", "shape": "C1-C2-C3-C4 -67°; C2-C3-C4-N5 117°; C4-N5-O6-H27 -176°; C3-C4-S7-O8 25°; C4-S7-C10-C11 -41°", "energy_above_the_lowest_kj_per_mol": 0.0}
{"conformer": "2", "shape": "C1-C2-C3-C4 46°; C2-C3-C4-N5 -123°; C4-N5-O6-H27 176°; C3-C4-S7-O8 106°; C4-S7-C10-C11 148°", "energy_above_the_lowest_kj_per_mol": 9.8}
{"conformer": "3", "shape": "C1-C2-C3-C4 -56°; C2-C3-C4-N5 106°; C4-N5-O6-H27 -178°; C3-C4-S7-O8 -130°; C4-S7-C10-C11 162°", "energy_above_the_lowest_kj_per_mol": 10.3}
{"conformer": "4", "shape": "C1-C2-C3-C4 175°; C2-C3-C4-N5 107°; C4-N5-O6-H27 179°; C3-C4-S7-O8 126°; C4-S7-C10-C11 -176°", "energy_above_the_lowest_kj_per_mol": 19.7}
{"conformer": "5", "shape": "C1-C2-C3-C4 73°; C2-C3-C4-N5 -121°; C4-N5-O6-H27 178°; C3-C4-S7-O8 106°; C4-S7-C10-C11 69°", "energy_above_the_lowest_kj_per_mol": 24.4}